## Isomers (computed, isolated molecules, 298.15 K, ±1.4 kJ/mol)

### C12H13F5N2O3S2

isomer	relative enthalpy (kJ/mol)
CN(C)[C@@H]1SC[C@@](OC(=O)c2cnsc2)(OC(F)(F)F)[C@H]1C(F)F	0
CN(C)[C@@H]1SC[C@](OC(=O)c2cnsc2)(OC(F)(F)F)[C@H]1C(F)F	9
CN(C)[C@@H]1SC[C@@](OC(=O)c2cnsc2)(OC(F)(F)F)[C@@H]1C(F)F	19
CN(C)[C@@H]1SC[C@](OC(=O)c2cnsc2)(OC(F)(F)F)[C@@H]1C(F)F	24

### C4H10N2OS

isomer	relative enthalpy (kJ/mol)
NCCN(C=O)CS	0
C[S@@](=O)[C@@H]1N[C@H]1CN	171

### C8H15ClN4O2

isomer	relative enthalpy (kJ/mol)
NCN1CN[C@@H]2CN(C(=O)O)[C@@H](Cl)C[C@@H]21	0
NCN1CN[C@@H]2CN(C(=O)O)[C@H](Cl)C[C@@H]21	4
NCN1CN[C@@H]2CN(C(=O)O)[C@H](Cl)C[C@H]21	8
NCN1CN[C@@H]2CN(C(=O)O)[C@@H](Cl)C[C@H]21	24